**Conformers, calculated (isolated molecules, atoms numbered as in the SMILES, hydrogens last, machine-learned potential, ±0.4 kJ/mol)**

O=C(O)[C@]1(C(=O)Nc2nc(/C=N/O)no2)CCC[C@@H](Cl)C1:

| conformer | shape | ΔE (kJ/mol) |
| --- | --- | --- |
| 1 | O1-C2-O3-H22 3°; O1-C2-C4-C5 -162°; C2-C4-C5-O6 -122°; C4-C5-N7-C8 -14°; C5-N7-C8-N9 6°; C2 on C4 axial; C5 on C4 equatorial; Cl20 on C19 equatorial | 0.00 |
| 2 | O1-C2-O3-H22 2°; O1-C2-C4-C5 -103°; C2-C4-C5-O6 132°; C4-C5-N7-C8 -175°; C5-N7-C8-N9 178°; C2 on C4 axial; C5 on C4 equatorial; Cl20 on C19 equatorial | 0.15 |
| 3 | O1-C2-O3-H22 -7°; O1-C2-C4-C5 28°; C2-C4-C5-O6 -126°; C4-C5-N7-C8 -9°; C5-N7-C8-N9 9°; C2 on C4 axial; C5 on C4 equatorial; Cl20 on C19 equatorial | 1.08 |
| 4 | O1-C2-O3-H22 1°; O1-C2-C4-C5 -77°; C2-C4-C5-O6 -136°; C4-C5-N7-C8 175°; C5-N7-C8-N9 -178°; C2 on C4 axial; C5 on C4 equatorial; Cl20 on C19 equatorial; hydrogen bond N7-H···O1 2.11 Å | 2.82 |
| 5 | O1-C2-O3-H22 1°; O1-C2-C4-C5 -105°; C2-C4-C5-O6 133°; C4-C5-N7-C8 -175°; C5-N7-C8-N9 8°; C2 on C4 axial; C5 on C4 equatorial; Cl20 on C19 equatorial | 6.62 |

O=C(O)[C@]1(C(=O)Nc2nc(/C=N\O)no2)CCC[C@H](Cl)C1:

| conformer | shape | ΔE (kJ/mol) |
| --- | --- | --- |
| 1 | O1-C2-O3-H22 0°; O1-C2-C4-C5 -63°; C2-C4-C5-O6 -127°; C4-C5-N7-C8 178°; C5-N7-C8-N9 -10°; C2 on C4 equatorial; C5 on C4 axial; Cl20 on C19 equatorial; hydrogen bond N7-H···O1 2.01 Å; hydrogen bond O13-H···N9 1.84 Å | 0.00 |
| 2 | O1-C2-O3-H22 -2°; O1-C2-C4-C5 -61°; C2-C4-C5-O6 -138°; C4-C5-N7-C8 176°; C5-N7-C8-N9 176°; C2 on C4 axial; C5 on C4 equatorial; Cl20 on C19 axial; hydrogen bond N7-H···O1 1.93 Å; hydrogen bond O13-H···N14 1.83 Å | 0.24 |
| 3 | O1-C2-O3-H22 0°; O1-C2-C4-C5 -63°; C2-C4-C5-O6 -126°; C4-C5-N7-C8 179°; C5-N7-C8-N9 165°; C2 on C4 equatorial; C5 on C4 axial; Cl20 on C19 equatorial; hydrogen bond N7-H···O1 2.04 Å | 6.61 |
| 4 | O1-C2-O3-H22 -3°; O1-C2-C4-C5 -75°; C2-C4-C5-O6 131°; C4-C5-N7-C8 -178°; C5-N7-C8-N9 177°; C2 on C4 axial; C5 on C4 equatorial; Cl20 on C19 axial; hydrogen bond O13-H···N14 1.83 Å | 11.39 |
| 5 | O1-C2-O3-H22 2°; O1-C2-C4-C5 107°; C2-C4-C5-O6 -131°; C4-C5-N7-C8 177°; C5-N7-C8-N9 -2°; C2 on C4 axial; C5 on C4 equatorial; Cl20 on C19 axial | 13.85 |